Bond dissociation enthalpy by substituent (computed, isolated molecules, 298.15 K, machine-learned potential, ±2 kJ/mol)

{"substituent": "vinyl", "molecule": "C=CCC(C)CC(C)=O", "product": "C=C[CH]C(C)CC(C)=O + [H]", "bond_dissociation_enthalpy_kj_per_mol": 359.4}
{"substituent": "ethynyl", "molecule": "C#CCC(C)CC(C)=O", "product": "C#C[CH]C(C)CC(C)=O + [H]", "bond_dissociation_enthalpy_kj_per_mol": 377.1}
{"substituent": "formyl", "molecule": "CC(=O)CC(C)CC=O", "product": "CC(=O)CC(C)[CH]C=O + [H]", "bond_dissociation_enthalpy_kj_per_mol": 378.3}
{"substituent": "acetamido", "molecule": "CC(=O)CC(C)CNC(C)=O", "product": "CC(=O)CC(C)[CH]NC(C)=O + [H]", "bond_dissociation_enthalpy_kj_per_mol": 388.6}
{"substituent": "acetyl", "molecule": "CC(=O)CC(C)CC(C)=O", "product": "CC(=O)[CH]C(C)CC(C)=O + [H]", "bond_dissociation_enthalpy_kj_per_mol": 388.9}
{"substituent": "hydroxy", "molecule": "CC(=O)CC(C)CO", "product": "CC(=O)CC(C)[CH]O + [H]", "bond_dissociation_enthalpy_kj_per_mol": 390.0}
{"substituent": "methylthio", "molecule": "CSCC(C)CC(C)=O", "product": "CS[CH]C(C)CC(C)=O + [H]", "bond_dissociation_enthalpy_kj_per_mol": 395.6}
{"substituent": "carbamoyl", "molecule": "CC(=O)CC(C)CC(N)=O", "product": "CC(=O)CC(C)[CH]C(N)=O + [H]", "bond_dissociation_enthalpy_kj_per_mol": 399.2}
{"substituent": "chloro", "molecule": "CC(=O)CC(C)CCl", "product": "CC(=O)CC(C)[CH]Cl + [H]", "bond_dissociation_enthalpy_kj_per_mol": 411.7}
{"substituent": "isopropyl", "molecule": "CC(=O)CC(C)CC(C)C", "product": "CC(=O)CC(C)[CH]C(C)C + [H]", "bond_dissociation_enthalpy_kj_per_mol": 415.8}
{"substituent": "bromo", "molecule": "CC(=O)CC(C)CBr", "product": "CC(=O)CC(C)[CH]Br + [H]", "bond_dissociation_enthalpy_kj_per_mol": 416.5}
{"substituent": "methylsulfonyl", "molecule": "CC(=O)CC(C)CS(C)(=O)=O", "product": "CC(=O)CC(C)[CH]S(C)(=O)=O + [H]", "bond_dissociation_enthalpy_kj_per_mol": 425.4}

{"substituent": "acetyl", "molecule": "CC(=O)CNS(=O)(=O)c1cccc(C(N)=O)c1", "product": "CC(=O)CNS(=O)(=O)c1cc[c]c(C(N)=O)c1 + [H]", "bond_dissociation_enthalpy_kj_per_mol": 463.7}
{"substituent": "trifluoromethyl", "molecule": "NC(=O)c1cccc(S(=O)(=O)NCC(F)(F)F)c1", "product": "NC(=O)c1[c]ccc(S(=O)(=O)NCC(F)(F)F)c1 + [H]", "bond_dissociation_enthalpy_kj_per_mol": 468.0}
{"substituent": "formyl", "molecule": "NC(=O)c1cccc(S(=O)(=O)NCC=O)c1", "product": "NC(=O)c1[c]ccc(S(=O)(=O)NCC=O)c1 + [H]", "bond_dissociation_enthalpy_kj_per_mol": 468.5}
{"substituent": "tert-butyl", "molecule": "CC(C)(C)CNS(=O)(=O)c1cccc(C(N)=O)c1", "product": "CC(C)(C)CNS(=O)(=O)c1cc[c]c(C(N)=O)c1 + [H]", "bond_dissociation_enthalpy_kj_per_mol": 469.2}
{"substituent": "mercapto", "molecule": "NC(=O)c1cccc(S(=O)(=O)NCS)c1", "product": "NC(=O)c1[c]ccc(S(=O)(=O)NCS)c1 + [H]", "bond_dissociation_enthalpy_kj_per_mol": 469.3}
{"substituent": "dimethylamino", "molecule": "CN(C)CNS(=O)(=O)c1cccc(C(N)=O)c1", "product": "CN(C)CNS(=O)(=O)c1cc[c]c(C(N)=O)c1 + [H]", "bond_dissociation_enthalpy_kj_per_mol": 474.3}
{"substituent": "ethynyl", "molecule": "C#CCNS(=O)(=O)c1cccc(C(N)=O)c1", "product": "C#CCNS(=O)(=O)c1cc[c]c(C(N)=O)c1 + [H]", "bond_dissociation_enthalpy_kj_per_mol": 475.2}
{"substituent": "nitro", "molecule": "NC(=O)c1cccc(S(=O)(=O)NC[N+](=O)[O-])c1", "product": "NC(=O)c1[c]ccc(S(=O)(=O)NC[N+](=O)[O-])c1 + [H]", "bond_dissociation_enthalpy_kj_per_mol": 475.4}
{"substituent": "methoxycarbonyl", "molecule": "COC(=O)CNS(=O)(=O)c1cccc(C(N)=O)c1", "product": "COC(=O)CNS(=O)(=O)c1cc[c]c(C(N)=O)c1 + [H]", "bond_dissociation_enthalpy_kj_per_mol": 475.7}
{"substituent": "methylsulfonyl", "molecule": "CS(=O)(=O)CNS(=O)(=O)c1cccc(C(N)=O)c1", "product": "CS(=O)(=O)CNS(=O)(=O)c1cc[c]c(C(N)=O)c1 + [H]", "bond_dissociation_enthalpy_kj_per_mol": 483.0}
{"substituent": "chloro", "molecule": "NC(=O)c1cccc(S(=O)(=O)NCCl)c1", "product": "NC(=O)c1[c]ccc(S(=O)(=O)NCCl)c1 + [H]", "bond_dissociation_enthalpy_kj_per_mol": 483.4}
{"substituent": "bromo", "molecule": "NC(=O)c1cccc(S(=O)(=O)NCBr)c1", "product": "NC(=O)c1[c]ccc(S(=O)(=O)NCBr)c1 + [H]", "bond_dissociation_enthalpy_kj_per_mol": 483.5}

{"substituent": "dimethylamino", "molecule": "CC(=O)c1ccc2ccc(N(C)C)cc2n1", "product": "CC(=O)c1c[c]c2ccc(N(C)C)cc2n1 + [H]", "bond_dissociation_enthalpy_kj_per_mol": 469.5}
{"substituent": "cyclopropyl", "molecule": "CC(=O)c1ccc2ccc(C3CC3)cc2n1", "product": "CC(=O)c1c[c]c2ccc(C3CC3)cc2n1 + [H]", "bond_dissociation_enthalpy_kj_per_mol": 469.9}
{"substituent": "methyl", "molecule": "CC(=O)c1ccc2ccc(C)cc2n1", "product": "CC(=O)c1c[c]c2ccc(C)cc2n1 + [H]", "bond_dissociation_enthalpy_kj_per_mol": 470.0}
{"substituent": "methoxy", "molecule": "COc1ccc2ccc(C(C)=O)nc2c1", "product": "COc1ccc2[c]cc(C(C)=O)nc2c1 + [H]", "bond_dissociation_enthalpy_kj_per_mol": 470.0}
{"substituent": "H", "molecule": "CC(=O)c1ccc2ccccc2n1", "product": "CC(=O)c1c[c]c2ccccc2n1 + [H]", "bond_dissociation_enthalpy_kj_per_mol": 470.2}
{"substituent": "methylthio", "molecule": "CSc1ccc2ccc(C(C)=O)nc2c1", "product": "CSc1ccc2[c]cc(C(C)=O)nc2c1 + [H]", "bond_dissociation_enthalpy_kj_per_mol": 470.3}
{"substituent": "vinyl", "molecule": "C=Cc1ccc2ccc(C(C)=O)nc2c1", "product": "C=Cc1ccc2[c]cc(C(C)=O)nc2c1 + [H]", "bond_dissociation_enthalpy_kj_per_mol": 470.3}
{"substituent": "methoxycarbonyl", "molecule": "COC(=O)c1ccc2ccc(C(C)=O)nc2c1", "product": "COC(=O)c1ccc2[c]cc(C(C)=O)nc2c1 + [H]", "bond_dissociation_enthalpy_kj_per_mol": 470.9}
{"substituent": "chloro", "molecule": "CC(=O)c1ccc2ccc(Cl)cc2n1", "product": "CC(=O)c1c[c]c2ccc(Cl)cc2n1 + [H]", "bond_dissociation_enthalpy_kj_per_mol": 471.0}
{"substituent": "carbamoyl", "molecule": "CC(=O)c1ccc2ccc(C(N)=O)cc2n1", "product": "CC(=O)c1c[c]c2ccc(C(N)=O)cc2n1 + [H]", "bond_dissociation_enthalpy_kj_per_mol": 471.3}
{"substituent": "formyl", "molecule": "CC(=O)c1ccc2ccc(C=O)cc2n1", "product": "CC(=O)c1c[c]c2ccc(C=O)cc2n1 + [H]", "bond_dissociation_enthalpy_kj_per_mol": 471.5}
{"substituent": "methylsulfonyl", "molecule": "CC(=O)c1ccc2ccc(S(C)(=O)=O)cc2n1", "product": "CC(=O)c1c[c]c2ccc(S(C)(=O)=O)cc2n1 + [H]", "bond_dissociation_enthalpy_kj_per_mol": 471.6}